Bonds broken and formed (calculated, isolated molecules, 298.15 K, bond dissociation enthalpies in kJ/mol, from a machine-learned potential, ±3 kJ/mol)

COCCOB(OC(F)(F)F)Sc1nnno1 + S -> COCS + COB(OC(F)(F)F)Sc1nnno1: ΔH 39.0 kJ/mol
  broken: C-C in COCCOB(OC(F)(F)F)Sc1nnno1 377.2, S-H in S 380.5
  formed: C-S in COCS 302.8, C-H in COB(OC(F)(F)F)Sc1nnno1 415.9